Enthalpies of isomers (computed, isolated molecules, 298.15 K, from a machine-learned potential, ±0.012 eV):

**C9H12O2**

isomer: enthalpy above the lowest of these (eV)
- CC[C@H](O)/C=C\c1ccco1: 0.077
- CC[C@H](O)/C=C/c1ccco1: 0.000

**C16H19N5O2S**

- CC(=O)c1c(/N=N/[C@H]2CCCC[C@H]3SCC[C@H]32)cnc2nnoc12: 0.089
- CC(=O)c1c(/N=N/[C@H]2CCCC[C@H]3SCC[C@@H]32)cnc2nnoc12: 0.058
- CC(=O)c1c(/N=N/[C@H]2CCCC[C@@H]3SCC[C@@H]23)cnc2nnoc12: 0.000